Conformers (computed, gas phase, atoms numbered as in the SMILES, hydrogens last, from a machine-learned potential, ±0.004 eV):

**COC(=O)CC[C@H](C)[N+](=O)[O-]**

{"conformer": "1", "shape": "C1-O2-C3-O4 0°; O2-C3-C5-C6 -172°; C3-C5-C6-C7 66°; C5-C6-C7-C8 178°; C6-C7-N9-O10 -110°", "relative_energy_ev": 0.000}
{"conformer": "2", "shape": "C1-O2-C3-O4 0°; O2-C3-C5-C6 177°; C3-C5-C6-C7 176°; C5-C6-C7-C8 178°; C6-C7-N9-O10 61°", "relative_energy_ev": 0.050}
{"conformer": "3", "shape": "C1-O2-C3-O4 -1°; O2-C3-C5-C6 163°; C3-C5-C6-C7 -85°; C5-C6-C7-C8 54°; C6-C7-N9-O10 -78°", "relative_energy_ev": 0.081}
{"conformer": "4", "shape": "C1-O2-C3-O4 -1°; O2-C3-C5-C6 177°; C3-C5-C6-C7 -65°; C5-C6-C7-C8 -60°; C6-C7-N9-O10 -120°", "relative_energy_ev": 0.092}
{"conformer": "5", "shape": "C1-O2-C3-O4 0°; O2-C3-C5-C6 26°; C3-C5-C6-C7 63°; C5-C6-C7-C8 178°; C6-C7-N9-O10 -122°", "relative_energy_ev": 0.097}

**c1ccc(CSSCc2ccco2)cc1**

{"conformer": "1", "shape": "C3-C4-C5-S6 -78°; C4-C5-S6-S7 -61°; C5-S6-S7-C8 -90°; S6-S7-C8-C9 58°; S7-C8-C9-C10 -107°", "relative_energy_ev": 0.000}
{"conformer": "2", "shape": "C3-C4-C5-S6 102°; C4-C5-S6-S7 -59°; C5-S6-S7-C8 89°; S6-S7-C8-C9 59°; S7-C8-C9-C10 -103°", "relative_energy_ev": 0.003}
{"conformer": "3", "shape": "C3-C4-C5-S6 82°; C4-C5-S6-S7 176°; C5-S6-S7-C8 -91°; S6-S7-C8-C9 59°; S7-C8-C9-C10 -104°", "relative_energy_ev": 0.011}
{"conformer": "4", "shape": "C3-C4-C5-S6 -78°; C4-C5-S6-S7 -58°; C5-S6-S7-C8 90°; S6-S7-C8-C9 -178°; S7-C8-C9-C10 -94°", "relative_energy_ev": 0.037}
{"conformer": "5", "shape": "C3-C4-C5-S6 -103°; C4-C5-S6-S7 59°; C5-S6-S7-C8 -89°; S6-S7-C8-C9 -59°; S7-C8-C9-C10 -40°", "relative_energy_ev": 0.067}

**O=C(N[C@H]1CCC[C@H]2CCS[C@H]21)n1ncnn1**

{"conformer": "1", "shape": "O1-C2-N3-C4 -7°; C2-N3-C4-C5 156°; O1-C2-N13-N14 178°; N3 on C4 equatorial; C9 on C8 equatorial; S11 on C12 axial", "relative_energy_ev": 0.000}
{"conformer": "2", "shape": "O1-C2-N3-C4 6°; C2-N3-C4-C5 85°; O1-C2-N13-N14 1°; N3 on C4 equatorial; C9 on C8 equatorial; S11 on C12 axial", "relative_energy_ev": 0.018}
{"conformer": "3", "shape": "O1-C2-N3-C4 6°; C2-N3-C4-C5 84°; O1-C2-N13-N14 -179°; N3 on C4 equatorial; C9 on C8 equatorial; S11 on C12 axial", "relative_energy_ev": 0.020}
{"conformer": "4", "shape": "O1-C2-N3-C4 -11°; C2-N3-C4-C5 66°; O1-C2-N13-N14 178°; N3 on C4 axial; C9 on C8 axial; S11 on C12 equatorial", "relative_energy_ev": 0.101}
{"conformer": "5", "shape": "O1-C2-N3-C4 -7°; C2-N3-C4-C5 156°; O1-C2-N13-N14 0°", "relative_energy_ev": 0.192}

**O=C(N[C@H]1CCC[C@@H]2CCS[C@H]21)n1ncnn1**

{"conformer": "1", "shape": "O1-C2-N3-C4 -9°; C2-N3-C4-C5 71°; O1-C2-N13-N14 0°; N3 on C4 axial; C9 on C8 equatorial; S11 on C12 equatorial", "relative_energy_ev": 0.000}
{"conformer": "2", "shape": "O1-C2-N3-C4 -9°; C2-N3-C4-C5 70°; O1-C2-N13-N14 177°; N3 on C4 axial; C9 on C8 equatorial; S11 on C12 equatorial", "relative_energy_ev": 0.011}
{"conformer": "3", "shape": "O1-C2-N3-C4 -12°; C2-N3-C4-C5 137°; O1-C2-N13-N14 175°; N3 on C4 axial; C9 on C8 equatorial; S11 on C12 equatorial", "relative_energy_ev": 0.063}
{"conformer": "4", "shape": "O1-C2-N3-C4 -7°; C2-N3-C4-C5 66°; O1-C2-N13-N14 0°", "relative_energy_ev": 0.232}

**Nc1ccc(/C=N/OC(=O)C[C@H]2CO2)cc1**

{"conformer": "1", "shape": "H17-N1-C2-C3 -25°; C4-C5-C6-N7 0°; C6-N7-O8-C9 -180°; N7-O8-C9-O10 179°; O8-C9-C11-C12 -180°", "relative_energy_ev": 0.000}
{"conformer": "2", "shape": "H17-N1-C2-C3 -158°; C4-C5-C6-N7 0°; C6-N7-O8-C9 -180°; N7-O8-C9-O10 0°; O8-C9-C11-C12 180°", "relative_energy_ev": 0.010}
{"conformer": "3", "shape": "H17-N1-C2-C3 25°; C4-C5-C6-N7 1°; C6-N7-O8-C9 -175°; N7-O8-C9-O10 3°; O8-C9-C11-C12 -172°", "relative_energy_ev": 0.011}
{"conformer": "4", "shape": "H17-N1-C2-C3 25°; C4-C5-C6-N7 1°; C6-N7-O8-C9 -175°; N7-O8-C9-O10 4°; O8-C9-C11-C12 -161°", "relative_energy_ev": 0.013}
{"conformer": "5", "shape": "H17-N1-C2-C3 -158°; C4-C5-C6-N7 1°; C6-N7-O8-C9 171°; N7-O8-C9-O10 -4°; O8-C9-C11-C12 147°", "relative_energy_ev": 0.023}

**Nc1ccc(/C=N\OC(=O)C[C@H]2CO2)cc1**

{"conformer": "1", "shape": "H17-N1-C2-C3 -24°; C4-C5-C6-N7 1°; C6-N7-O8-C9 179°; N7-O8-C9-O10 180°; O8-C9-C11-C12 -178°", "relative_energy_ev": 0.000}
{"conformer": "2", "shape": "H17-N1-C2-C3 24°; C4-C5-C6-N7 0°; C6-N7-O8-C9 180°; N7-O8-C9-O10 -179°; O8-C9-C11-C12 175°", "relative_energy_ev": 0.021}
{"conformer": "3", "shape": "H17-N1-C2-C3 159°; C4-C5-C6-N7 -180°; C6-N7-O8-C9 176°; N7-O8-C9-O10 178°; O8-C9-C11-C12 78°", "relative_energy_ev": 0.026}
{"conformer": "4", "shape": "H17-N1-C2-C3 -24°; C4-C5-C6-N7 -159°; C6-N7-O8-C9 -153°; N7-O8-C9-O10 8°; O8-C9-C11-C12 -98°", "relative_energy_ev": 0.043}